**Calculated isomers of C10H16O2 (gas phase, 298.15 K, ±0.02 eV)**

isomer: relative enthalpy (eV)
- O=C(O)[C@@H]1CCC[C@@H]2CCC[C@H]21: 0.000
- C=C[C@H]1CC[C@H](OC(C)=O)CC1: 0.852
- O=C(O)[C@@H]1CCCC[C@H]1C1CC1: 0.876
- CC(C)[C@@H]1CCC(=O)[C@H](C=O)C1: 1.064
- C#CCC[C@@H](C(=O)O)C(C)(C)C: 1.887
- C=CC[C@@H](O)CC(=O)CC(=C)C: 2.106
- C=C(C)CC(=O)[C@@H](O)C1CCC1: 2.304
- C=C[C@@H](OC/C=C/CC)[C@H]1CO1: 3.922